## Reaction thermochemistry (computed, gas phase, 298.15 K, ±0.04 eV)

reaction,heat of reaction (eV),Gibbs energy of reaction (eV)
CC(=O)OC1CCN(Cc2ccccc2)C1 + ClCl = CC(=O)OC1(Cl)CCN(Cc2ccccc2)C1 + Cl,-1.237,-1.187
CC(=O)OC1CCN(Cc2ccccc2)C1 + O[N+](=O)[O-] = CC(=O)OC1CCN(Cc2cccc([N+](=O)[O-])c2)C1 + O,-1.337,-1.262
CSC1(C(=O)O)CNC(N(C)CC2CCCCC2)C1 + C = CC1CCCCC1 + CSC1(C(=O)O)CNC(N(C)C)C1,0.064,-0.010
CSC1(C(=O)O)CNC(N(C)CC2CCCCC2)C1 + OO = CN(CC1CCCCC1)C1CC(C(=O)O)(S(C)=O)CN1 + O,-2.169,-2.093
CC(C)c1nnsc1Br + C = CC + CCc1nnsc1Br,0.178,0.127
CC(C)c1nnsc1Br + ClCl = CC(C)(Cl)c1nnsc1Br + Cl,-1.233,-1.173